**Bonds broken and formed, computed (isolated molecules, 298.15 K, bond dissociation enthalpies in kJ/mol, from a machine-learned potential, ±1.9 kJ/mol)**

ONc1cnoc1 + O -> OO + Nc1cnoc1: ΔH 116.3 kJ/mol
  broken: O-N in ONc1cnoc1 200.6, O-H in O 496.4
  formed: O-O in OO 209.5, N-H in Nc1cnoc1 371.2